A distorted molecule, calculated positions (bohr), displacements from the relaxed shape (bohr), forces (hartree/bohr, ±0.00018) and work on the way back, half of force times distance (hartree). Atoms in the order of the SMILES, hydrogens last

# C=C(/C=C/N)c1ccc(C#N)cc1

{"atoms": ["C", "C", "C", "C", "N", "C", "C", "C", "C", "C", "N", "C", "C", "H", "H", "H", "H", "H", "H", "H", "H", "H", "H"],
 "positions": [[0.579, 4.754, 1.442], [1.071, 2.313, 1.465], [2.344, 1.351, 3.753], [1.9, -1.289, 4.131], [3.187, -2.334, 6.122], [-0.288, 0.941, -0.771], [0.923, -0.712, -1.857], [0.11, -2.187, -3.665], [-2.079, -1.654, -4.582], [-3.614, -3.158, -6.609], [-4.531, -4.424, -8.301], [-3.904, -0.105, -3.355], [-2.864, 1.922, -1.442], [1.441, 6.106, 2.549], [-0.029, 5.845, -0.323], [3.06, 2.498, 4.937], [0.827, -2.178, 2.975], [3.768, -1.365, 7.214], [2.471, -4.029, 6.538], [2.766, -1.257, -1.29], [1.316, -3.676, -4.858], [-5.79, 0.554, -3.658], [-3.947, 2.606, -0.465]],
 "displacements": [[-0.28, -0.29, 0.164], [0.134, -0.195, 0.026], [0.213, 0.105, 0.178], [-0.088, -0.043, 0.082], [-0.012, 0.139, 0.106], [-0.066, -0.034, -0.167], [-0.274, 0.111, 0.066], [-0.019, 0.012, 0.216], [0.317, 0.148, -0.046], [-0.103, 0.069, -0.055], [-0.112, -0.05, -0.119], [-0.071, -0.085, -0.124], [-0.119, 0.57, -0.162], [-0.243, -0.109, -0.186], [-0.034, -0.131, 0.002], [-0.093, 0.046, 0.055], [-0.129, 0.308, 0.18], [-0.015, -0.002, -0.232], [0.108, 0.036, -0.087], [-0.387, -0.136, 0.131], [0.079, -0.106, 0.053], [0.0, 0.282, 0.084], [-0.093, -0.118, -0.213]],
 "forces": [[-0.0065, 0.0545, -0.0683], [-0.0273, 0.0033, 0.0014], [-0.0985, -0.1658, -0.1249], [0.1117, 0.1602, 0.0846], [-0.1224, -0.1989, -0.2054], [-0.108, 0.1926, 0.1408], [0.1377, -0.115, -0.0299], [0.0712, -0.0927, -0.0977], [-0.1964, -0.0152, -0.0675], [0.0089, -0.0467, -0.0539], [0.0382, 0.0613, 0.0804], [0.058, 0.1134, 0.0642], [0.238, -0.2808, -0.2319], [0.0168, 0.0186, 0.0403], [-0.0039, -0.0265, 0.0221], [0.0572, 0.0787, 0.0827], [-0.0639, -0.0693, -0.0709], [0.1005, 0.1635, 0.1951], [0.0086, -0.003, 0.0179], [0.0175, 0.0065, 0.0165], [-0.0233, 0.0351, 0.038], [-0.013, -0.024, -0.0243], [-0.2012, 0.1501, 0.1907]],
 "work": [[0.0126], [0.0021], [0.0303], [0.0049], [0.024], [0.0115], [0.0262], [0.0118], [0.0307], [0.0006], [0.0085], [0.0109], [0.0754], [0.0068], [-0.0018], [-0.0014], [0.0129], [0.0235], [0.0004], [0.0027], [0.0018], [0.0044], [0.0198]]}

Sum of the work: 0.3185 hartree. Energy above the relaxed shape: 0.3104 hartree